## Bond lengths and angles (computed, gas phase, atoms numbered as in the SMILES, hydrogens last)

### COc1ccsc1/N=N/c1ccnc2cnsc12

| bond | length (Å) |
| --- | --- |
| C1-O2 | 1.425 |
| O2-C3 | 1.335 |
| C3:C4 | 1.422 |
| C4:C5 | 1.361 |
| C5:S6 | 1.713 |
| S6:C7 | 1.744 |
| C7-N8 | 1.367 |
| N8=N9 | 1.267 |
| N9-C10 | 1.410 |
| C10:C11 | 1.386 |
| C11:C12 | 1.404 |
| C12:N13 | 1.327 |
| N13:C14 | 1.344 |
| C14:C15 | 1.435 |
| C15:N16 | 1.304 |
| N16:S17 | 1.670 |
| S17:C18 | 1.714 |
| C7:C3 | 1.393 |
| C18:C10 | 1.400 |
| C18:C14 | 1.404 |

| angle | value (degrees) |
| --- | --- |
| C1-O2-C3 | 119.4 |
| O2-C3-C4 | 117.7 |
| O2-C3-C7 | 130.2 |
| C4-C3-C7 | 112.0 |
| C3-C4-C5 | 112.1 |
| C4-C5-S6 | 113.8 |
| C5-S6-C7 | 90.6 |
| S6-C7-N8 | 122.1 |
| S6-C7-C3 | 111.5 |
| N8-C7-C3 | 126.4 |
| C7-N8-N9 | 114.0 |
| N8-N9-C10 | 113.7 |
| N9-C10-C11 | 126.8 |
| N9-C10-C18 | 116.7 |

### COC(=O)[C@@H]1SCN[C@@H](C(C)(C)C)[C@@H]1NCNC1CCCC1

| bond | length (Å) |
| --- | --- |
| C1-O2 | 1.432 |
| O2-C3 | 1.341 |
| C3=O4 | 1.206 |
| C3-C5 | 1.515 |
| C5-S6 | 1.805 |
| S6-C7 | 1.826 |
| C7-N8 | 1.433 |
| N8-C9 | 1.468 |
| C9-C10 | 1.561 |
| C10-C11 | 1.534 |
| C10-C12 | 1.530 |
| C10-C13 | 1.534 |
| C9-C14 | 1.550 |
| C14-N15 | 1.457 |
| N15-C16 | 1.463 |
| C16-N17 | 1.451 |
| N17-C18 | 1.459 |
| C18-C19 | 1.528 |
| C19-C20 | 1.537 |
| C20-C21 | 1.547 |
| C21-C22 | 1.538 |
| C14-C5 | 1.548 |
| C22-C18 | 1.525 |

| angle | value (degrees) |
| --- | --- |
| C1-O2-C3 | 114.3 |
| O2-C3-O4 | 123.4 |
| O2-C3-C5 | 111.0 |
| O4-C3-C5 | 125.6 |
| C3-C5-S6 | 110.3 |
| C3-C5-C14 | 110.9 |
| S6-C5-C14 | 115.5 |
| C5-S6-C7 | 96.0 |
| S6-C7-N8 | 113.0 |
| C7-N8-C9 | 115.6 |
| N8-C9-C10 | 106.5 |
| N8-C9-C14 | 110.4 |
| C10-C9-C14 | 118.2 |
| C9-C10-C11 | 107.1 |